## Calculated enthalpies of isomers of C9H12NP (isolated molecules, 298.15 K, from a machine-learned potential, ±0.5 kcal/mol)

| isomer | relative enthalpy (kcal/mol) |
| --- | --- |
| C=C(c1ccccn1)P(C)C | 0.0 |
| CP(C)/C=C/C=C/C=C\C#N | 21.4 |